**Calculated molecules in contact (gas phase, best geometry found, against the relaxed molecules far apart, ±0.4 kJ/mol)**

| pair | binding energy (kJ/mol) | closest contact |
| --- | --- | --- |
| CS (methanethiol) with Cl (hydrogen chloride) | 20.2 | S···H 2.35 Å |
| NCO with CN (methylamine) | 32.5 | H···N 1.95 Å |